**Enthalpies of homolysis of CS(=O)(=O)N1CCN(F)CC1 (computed, gas phase, 298.15 K, some bonds left out, machine-learned potential, ±2 kJ/mol)**

bond: radicals formed | enthalpy of homolysis (kJ/mol)
N-S: C[S](=O)=O + FN1CC[N]CC1 | 298.7
F-N: CS(=O)(=O)N1CC[N]CC1 + fluorine atom, [F] | 300.4
C-S: methyl radical, [CH3] + O=[S](=O)N1CCN(F)CC1 | 310.6
C-H: CS(=O)(=O)N1[CH]CN(F)CC1 + hydrogen atom, [H] | 410.0
C-H: [CH2]S(=O)(=O)N1CCN(F)CC1 + hydrogen atom, [H] | 433.3